Geometry, computed (isolated molecules, Å, at the energy minimum)

25
C9H10ClNO4
O 1.8517 3.7210 3.6076
C -0.6117 -0.7717 0.9604
H 0.8566 0.8038 -0.4619
O 0.6969 -0.2921 1.2826
H -2.3917 -0.5740 -3.3582
C 1.0457 0.8722 0.6080
H 2.1000 1.0437 0.8086
C 0.0846 -2.2729 -0.9280
Cl -1.0092 -2.6237 -4.7445
O 2.4445 3.4106 1.5401
H 0.6819 1.5059 3.0025
H -1.3548 0.0012 1.1647
O 0.2701 1.9852 1.0364
C 0.4884 2.3468 2.3379
H 0.7852 -2.7439 -0.2515
C 0.0026 -2.7053 -2.2434
H -0.3396 2.9460 2.6999
C -0.8982 -2.0862 -3.1039
H -2.2268 0.1963 -1.0052
C -0.7206 -1.2305 -0.4668
N 1.7095 3.2464 2.4935
H -0.7754 -1.6000 1.6463
C -1.6067 -0.6213 -1.3491
C -1.7053 -1.0455 -2.6710
H 0.6222 -3.5122 -2.6051
SMILES: O=[N+]([O-])COCOCc1ccc(Cl)cc1